(BeO)2 clusters by shape (machine-learned potential, ±1.7 kJ/mol), calculated:

| shape | neighbours per atom | length × width × height (Å) | energy above the lowest (kJ/mol) |
| --- | --- | --- | --- |
| chain | 1.5 | 4.3 × 0.0 × 0.0 | 218 |
| flat ring | 2.0 | 1.9 × 1.4 × 0.0 | 0 |

Lowest (Å):
O (0.44, -1.12, -1.00); Be (0.39, 0.19, -0.33); O (-0.89, 0.29, 0.41); Be (-0.84, -1.02, -0.27)